Isomers of C9H11ClN2O, computed (gas phase, 298.15 K, from a machine-learned potential, ±0.6 kcal/mol)

isomer: enthalpy above the lowest of these (kcal/mol)
NC[C@H](Cl)NC(=O)c1ccccc1: 4.9
CCNC(=O)Nc1ccc(Cl)cc1: 2.0
O=C(Cc1ccncc1)NCCCl: 9.9
Cc1ccc(NC(=O)NCCl)cc1: 0.0
CO/C(Cc1ccncc1)=N/CCl: 35.6
NCc1cccc(C(=O)NCCl)c1: 9.5
Nc1ccc(CNC(=O)CCl)cc1: 5.6
Cl[C@H]1CC[C@@H]2c3onnc3C[C@@H]2C1: 57.2
NCC[C@H](N=O)c1ccc(Cl)cc1: 71.5
CNc1ncc2c(c1Cl)COCC2: 24.5
NCc1cccc(NC(=O)CCl)c1: 9.7
N=C(Cc1ccc(N)cc1)OCCl: 21.8